Computed electron affinities of radicals (gas phase, 298.15 K, ±1.9 kJ/mol)

radical: anion, electron affinity (kJ/mol)
- [CH2]C(=O)CC(C)(C)S: [CH2-]C(=O)CC(C)(C)S, 203
- CC(=O)[CH]C(C)(C)S: CC(=O)[CH-]C(C)(C)S, 209
- CC(=O)CC(C)(C)[S]: CC(=O)CC(C)(C)[S-], 234